Computed positions (Å), a relaxed molecule. Atoms in no particular order

{"atoms": ["H", "C", "H", "N", "H", "C", "C", "H", "O", "C", "H", "C", "H", "C", "N", "H", "C", "N", "H", "H", "C", "C", "C", "H", "H", "H", "H", "H", "C", "C", "H", "H", "H"],
 "positions": [[-2.37, -2.83, 3.38], [-1.13, 1.36, -2.37], [0.08, 4.68, 0.27], [-0.49, -4.7, 3.63], [1.26, -4.32, 1.66], [0.36, -2.65, 0.66], [-0.8, -0.66, -0.39], [2.18, 0.89, -2.35], [0.55, 4.22, -2.49], [0.21, -0.25, -1.17], [0.44, -5.02, 3.83], [0.44, -3.61, 1.66], [-1.77, -0.2, -0.48], [-1.66, -1.82, 1.62], [0.13, 0.68, -2.2], [1.23, 2.07, -3.28], [1.3, 1.53, -2.34], [1.46, 2.52, -1.29], [-2.49, -1.12, 1.62], [1.71, 2.21, -0.37], [-1.59, -2.78, 2.62], [1.07, 4.65, -0.19], [-0.68, -1.72, 0.63], [-1.06, 2.04, -3.22], [1.78, 4.27, 0.54], [-1.91, 0.62, -2.56], [-1.42, 1.94, -1.49], [1.34, 5.66, -0.48], [1.0, 3.8, -1.44], [-0.53, -3.68, 2.66], [1.12, -2.64, -0.11], [1.21, -0.67, -1.04], [-0.98, -4.47, 4.48]]}

Bonds of each atom but hydrogen, with their lengths:
C2: N15 1.44, H24 1.09, H26 1.09, H27 1.09
N4: H11 1.00, C30 1.41, H33 1.01
C6: C12 1.39, C23 1.40, H31 1.08
C7: C10 1.34, H13 1.08, C23 1.48
O9: C29 1.22
C10: C7 1.34, N15 1.39, H32 1.09
C12: H5 1.08, C6 1.39, C30 1.39
C14: H19 1.09, C21 1.39, C23 1.40
N15: C2 1.44, C10 1.39, C17 1.45
C17: H8 1.09, N15 1.45, H16 1.09, N18 1.45
N18: C17 1.45, H20 1.00, C29 1.37
C21: H1 1.09, C14 1.39, C30 1.39
C22: H3 1.09, H25 1.09, H28 1.08, C29 1.51
C23: C6 1.40, C7 1.48, C14 1.40
C29: O9 1.22, N18 1.37, C22 1.51
C30: N4 1.41, C12 1.39, C21 1.39

Double bonds: C7=C10, O9=C29
Aromatic bonds: C6:C12, C6:C23, C12:C30, C14:C21, C14:C23, C21:C30

SMILES: CC(=O)NCN(C)/C=C/c1ccc(N)cc1

Atoms in the order of the SMILES: C22, C29, O9, N18, C17, N15, C2, C10, C7, C23, C6, C12, C30, N4, C21, C14